Conformers (calculated, gas phase, atoms numbered as in the SMILES, hydrogens last, ±0.4 kJ/mol)

CC(C)(C)CS(=O)(=O)NCc1ccccc1

| conformer | shape | ΔE (kJ/mol) |
| --- | --- | --- |
| 1 | C1-C2-C5-S6 75°; C2-C5-S6-O7 -53°; C5-S6-N9-C10 97°; S6-N9-C10-C11 -73°; N9-C10-C11-C12 -69° | 0.0 |
| 2 | C1-C2-C5-S6 71°; C2-C5-S6-O7 -56°; C5-S6-N9-C10 95°; S6-N9-C10-C11 -74°; N9-C10-C11-C12 -67° | 0.3 |
| 3 | C1-C2-C5-S6 49°; C2-C5-S6-O7 55°; C5-S6-N9-C10 -95°; S6-N9-C10-C11 172°; N9-C10-C11-C12 -61° | 8.1 |
| 4 | C1-C2-C5-S6 -51°; C2-C5-S6-O7 -165°; C5-S6-N9-C10 91°; S6-N9-C10-C11 -176°; N9-C10-C11-C12 -122° | 9.5 |

CC(C)CNS(=O)(=O)CC#N

| conformer | shape | ΔE (kJ/mol) |
| --- | --- | --- |
| 1 | C1-C2-C4-N5 -173°; C2-C4-N5-S6 -156°; C4-N5-S6-O7 49°; N5-S6-C9-C10 -51° | 0.0 |
| 2 | C1-C2-C4-N5 -174°; C2-C4-N5-S6 -165°; C4-N5-S6-O7 -148°; N5-S6-C9-C10 -56° | 0.4 |
| 3 | C1-C2-C4-N5 64°; C2-C4-N5-S6 -110°; C4-N5-S6-O7 19°; N5-S6-C9-C10 54° | 1.2 |
| 4 | C1-C2-C4-N5 63°; C2-C4-N5-S6 163°; C4-N5-S6-O7 149°; N5-S6-C9-C10 56° | 1.9 |
| 5 | C1-C2-C4-N5 177°; C2-C4-N5-S6 -92°; C4-N5-S6-O7 20°; N5-S6-C9-C10 -56° | 2.2 |

CC(C)CNS(=O)(=O)CC(F)(F)F

| conformer | shape | ΔE (kJ/mol) |
| --- | --- | --- |
| 1 | C1-C2-C4-N5 62°; C2-C4-N5-S6 -156°; C4-N5-S6-O7 48°; N5-S6-C9-C10 -67°; S6-C9-C10-F11 172° | 0.0 |
| 2 | C1-C2-C4-N5 60°; C2-C4-N5-S6 151°; C4-N5-S6-O7 -48°; N5-S6-C9-C10 65°; S6-C9-C10-F11 -173° | 0.9 |
| 3 | C1-C2-C4-N5 -173°; C2-C4-N5-S6 -108°; C4-N5-S6-O7 11°; N5-S6-C9-C10 69°; S6-C9-C10-F11 68° | 2.0 |
| 4 | C1-C2-C4-N5 60°; C2-C4-N5-S6 93°; C4-N5-S6-O7 -155°; N5-S6-C9-C10 71°; S6-C9-C10-F11 70° | 3.3 |
| 5 | C1-C2-C4-N5 173°; C2-C4-N5-S6 169°; C4-N5-S6-O7 5°; N5-S6-C9-C10 73°; S6-C9-C10-F11 -53° | 4.0 |